## Computed reaction thermochemistry (isolated molecules, 298.15 K, ±0.6 kcal/mol)

| reaction | type | reaction enthalpy (kcal/mol) |
| --- | --- | --- |
| Nc1ccc(S)cc1Cl + Cl (hydrogen chloride) → Nc1ccc(S)cc1 + ClCl (chlorine) | reverse of the chlorination of the aromatic ring | 30.2 |
| Nc1ccc(S)c([N+](=O)[O-])c1 + O (water) → Nc1ccc(S)cc1 + O[N+](=O)[O-] (nitric acid) | reverse of the nitration of the aromatic ring with nitric acid | 27.5 |
| Nc1ccc(S)c(Cl)c1 + Cl (hydrogen chloride) → Nc1ccc(S)cc1 + ClCl (chlorine) | reverse of the chlorination of the aromatic ring | 29.1 |
| CO (methanol) + Cc1ccc(F)cc1 → OCc1ccc(F)cc1 + C (methane) | reverse of the exchange of groups with methane | -3.9 |
| OC(Cl)c1ccc(F)cc1 + Cl (hydrogen chloride) → OCc1ccc(F)cc1 + ClCl (chlorine) | reverse of the chlorination of a saturated carbon | 33.8 |
| O=[N+]([O-])c1cc(F)ccc1CO + O (water) → OCc1ccc(F)cc1 + O[N+](=O)[O-] (nitric acid) | reverse of the nitration of the aromatic ring with nitric acid | 29.1 |
| OCc1ccc(F)cc1Cl + Cl (hydrogen chloride) → OCc1ccc(F)cc1 + ClCl (chlorine) | reverse of the chlorination of the aromatic ring | 29.9 |
| O=Cc1ccc(F)cc1 + [H][H] (hydrogen) → OCc1ccc(F)cc1 | reverse of the loss of hydrogen from the alcohol | -12.7 |
| OCc1ccc(F)c(Cl)c1 + Cl (hydrogen chloride) → OCc1ccc(F)cc1 + ClCl (chlorine) | reverse of the chlorination of the aromatic ring | 27.5 |
| O=[N+]([O-])c1cc(CO)ccc1F + O (water) → OCc1ccc(F)cc1 + O[N+](=O)[O-] (nitric acid) | reverse of the nitration of the aromatic ring with nitric acid | 24.0 |
| OOc1ccc(F)c(Cl)c1 + Cl (hydrogen chloride) → OOc1ccc(F)cc1 + ClCl (chlorine) | reverse of the chlorination of the aromatic ring | 26.5 |
| O=[N+]([O-])c1cc(F)ccc1OO + O (water) → OOc1ccc(F)cc1 + O[N+](=O)[O-] (nitric acid) | reverse of the nitration of the aromatic ring with nitric acid | 25.5 |
| Oc1ccc(F)cc1 + CS(C)=O (dimethyl sulfoxide) → OOc1ccc(F)cc1 + CSC (dimethyl sulfide) | reverse of the oxidation of dimethyl sulfide by the hydroperoxide | 49.0 |
| O=[N+]([O-])c1cc(OO)ccc1F + O (water) → OOc1ccc(F)cc1 + O[N+](=O)[O-] (nitric acid) | reverse of the nitration of the aromatic ring with nitric acid | 23.0 |
| OOc1ccc(F)cc1Cl + Cl (hydrogen chloride) → OOc1ccc(F)cc1 + ClCl (chlorine) | reverse of the chlorination of the aromatic ring | 26.5 |
| Oc1ccc(F)cc1 + O (water) → OOc1ccc(F)cc1 + [H][H] (hydrogen) | reverse of the reduction of the hydroperoxide with hydrogen | 79.5 |
| O=[N+]([O-])c1cc(Br)oc1Br + O (water) → Brc1ccc(Br)o1 + O[N+](=O)[O-] (nitric acid) | reverse of the nitration of the aromatic ring with nitric acid | 23.6 |
| Clc1ccc(Br)o1 + Br (hydrogen bromide) → Brc1ccc(Br)o1 + Cl (hydrogen chloride) | reverse of the exchange of bromine for chlorine | -0.8 |
| Clc1cc(Br)oc1Br + Cl (hydrogen chloride) → Brc1ccc(Br)o1 + ClCl (chlorine) | reverse of the chlorination of the aromatic ring | 25.3 |
| O=[N+]([O-])c1coc(Br)c1 + O (water) → Brc1ccco1 (2-bromofuran) + O[N+](=O)[O-] (nitric acid) | reverse of the nitration of the aromatic ring with nitric acid | 25.9 |
| O=[N+]([O-])c1ccoc1Br + O (water) → Brc1ccco1 (2-bromofuran) + O[N+](=O)[O-] (nitric acid) | reverse of the nitration of the aromatic ring with nitric acid | 24.5 |
| Clc1ccco1 (2-chlorofuran) + Br (hydrogen bromide) → Brc1ccco1 (2-bromofuran) + Cl (hydrogen chloride) | reverse of the exchange of bromine for chlorine | -0.7 |
| Clc1coc(Br)c1 + Cl (hydrogen chloride) → Brc1ccco1 (2-bromofuran) + ClCl (chlorine) | reverse of the chlorination of the aromatic ring | 25.5 |
| Clc1ccoc1Br + Cl (hydrogen chloride) → Brc1ccco1 (2-bromofuran) + ClCl (chlorine) | reverse of the chlorination of the aromatic ring | 25.5 |
| C#Cc1cc([N+](=O)[O-])c(C=O)o1 + O (water) → C#Cc1ccc(C=O)o1 + O[N+](=O)[O-] (nitric acid) | reverse of the nitration of the aromatic ring with nitric acid | 22.3 |
| C#Cc1ccc(C(=O)O)o1 + O (water) → C#Cc1ccc(C=O)o1 + OO (hydrogen peroxide) | reverse of the oxidation of the C(=O)-H group with hydrogen peroxide | 85.7 |
| C#Cc1oc(C=O)cc1Cl + Cl (hydrogen chloride) → C#Cc1ccc(C=O)o1 + ClCl (chlorine) | reverse of the chlorination of the aromatic ring | 25.4 |
| C#Cc1ccc(C(O)C#N)o1 → C#Cc1ccc(C=O)o1 + C#N (hydrogen cyanide) | reverse of the addition of hydrogen cyanide to the carbonyl group | 8.5 |
| C#Cc1ccc(C(O)O)o1 → C#Cc1ccc(C=O)o1 + O (water) | reverse of the hydration of the carbonyl group | 3.5 |
| C=Cc1ccc(C=O)o1 → C#Cc1ccc(C=O)o1 + [H][H] (hydrogen) | reverse of the hydrogenation of the C#C bond to C=C | 44.9 |
| C#Cc1oc(C=O)cc1[N+](=O)[O-] + O (water) → C#Cc1ccc(C=O)o1 + O[N+](=O)[O-] (nitric acid) | reverse of the nitration of the aromatic ring with nitric acid | 23.1 |
| C#Cc1ccc(CO)o1 → C#Cc1ccc(C=O)o1 + [H][H] (hydrogen) | reverse of the hydrogenation of the C=O bond | 15.7 |
| C#Cc1oc(Cl)cc1[N+](=O)[O-] + O (water) → C#Cc1ccc(Cl)o1 + O[N+](=O)[O-] (nitric acid) | reverse of the nitration of the aromatic ring with nitric acid | 24.0 |
| C#C (acetylene) + Cc1ccc(Cl)o1 → C#Cc1ccc(Cl)o1 + C (methane) | reverse of the exchange of groups with methane | -4.7 |
| C#Cc1cc(Cl)c(Cl)o1 + Cl (hydrogen chloride) → C#Cc1ccc(Cl)o1 + ClCl (chlorine) | reverse of the chlorination of the aromatic ring | 25.1 |
| C#Cc1oc(Cl)cc1Cl + Cl (hydrogen chloride) → C#Cc1ccc(Cl)o1 + ClCl (chlorine) | reverse of the chlorination of the aromatic ring | 25.6 |
| C#Cc1cc([N+](=O)[O-])c(Cl)o1 + O (water) → C#Cc1ccc(Cl)o1 + O[N+](=O)[O-] (nitric acid) | reverse of the nitration of the aromatic ring with nitric acid | 23.6 |
| C=Cc1ccc(Cl)o1 → C#Cc1ccc(Cl)o1 + [H][H] (hydrogen) | reverse of the hydrogenation of the C#C bond to C=C | 44.7 |
| C#Cc1ccc(OCCl)o1 + Cl (hydrogen chloride) → C#Cc1ccc(OC)o1 + ClCl (chlorine) | reverse of the chlorination of a saturated carbon | 28.6 |
| C#Cc1cc(Cl)c(OC)o1 + Cl (hydrogen chloride) → C#Cc1ccc(OC)o1 + ClCl (chlorine) | reverse of the chlorination of the aromatic ring | 24.0 |
| C#Cc1oc(OC)cc1[N+](=O)[O-] + O (water) → C#Cc1ccc(OC)o1 + O[N+](=O)[O-] (nitric acid) | reverse of the nitration of the aromatic ring with nitric acid | 25.8 |
| C#C (acetylene) + COc1ccc(C)o1 → C#Cc1ccc(OC)o1 + C (methane) | reverse of the exchange of groups with methane | -5.8 |
| C#Cc1oc(OC)cc1Cl + Cl (hydrogen chloride) → C#Cc1ccc(OC)o1 + ClCl (chlorine) | reverse of the chlorination of the aromatic ring | 26.4 |
| C#Cc1cc([N+](=O)[O-])c(OC)o1 + O (water) → C#Cc1ccc(OC)o1 + O[N+](=O)[O-] (nitric acid) | reverse of the nitration of the aromatic ring with nitric acid | 25.8 |
| C=Cc1ccc(OC)o1 → C#Cc1ccc(OC)o1 + [H][H] (hydrogen) | reverse of the hydrogenation of the C#C bond to C=C | 44.3 |
| C=Cc1cc(Cl)c(Br)o1 + Cl (hydrogen chloride) → C=Cc1ccc(Br)o1 + ClCl (chlorine) | reverse of the chlorination of the aromatic ring | 25.6 |
| C=Cc1ccc(Cl)o1 + Br (hydrogen bromide) → C=Cc1ccc(Br)o1 + Cl (hydrogen chloride) | reverse of the exchange of bromine for chlorine | -0.7 |
| CC(Br)c1ccc(Br)o1 → C=Cc1ccc(Br)o1 + Br (hydrogen bromide) | reverse of the addition of hydrogen bromide to the C=C bond | 14.5 |
| BrCC(Br)c1ccc(Br)o1 → C=Cc1ccc(Br)o1 + BrBr (bromine) | reverse of the addition of bromine to the C=C bond | 24.4 |
| ClCCc1ccc(Br)o1 → C=Cc1ccc(Br)o1 + Cl (hydrogen chloride) | reverse of the addition of hydrogen chloride to the C=C bond | 11.5 |
| C=C (ethylene) + Cc1ccc(Br)o1 → C=Cc1ccc(Br)o1 + C (methane) | reverse of the exchange of groups with methane | -7.4 |
| CC(O)c1ccc(Br)o1 → C=Cc1ccc(Br)o1 + O (water) | reverse of the addition of water to the C=C bond | 7.9 |
| CC(Cl)c1ccc(Br)o1 → C=Cc1ccc(Br)o1 + Cl (hydrogen chloride) | reverse of the addition of hydrogen chloride to the C=C bond | 12.0 |
| CCc1ccc(C=O)o1 → C=Cc1ccc(C=O)o1 + [H][H] (hydrogen) | reverse of the hydrogenation of the C=C bond | 27.9 |
| C=Cc1cc(Cl)c(C=O)o1 + Cl (hydrogen chloride) → C=Cc1ccc(C=O)o1 + ClCl (chlorine) | reverse of the chlorination of the aromatic ring | 25.4 |
| CC(Cl)c1ccc(C=O)o1 → C=Cc1ccc(C=O)o1 + Cl (hydrogen chloride) | reverse of the addition of hydrogen chloride to the C=C bond | 11.8 |
| O=Cc1ccc(CCCl)o1 → C=Cc1ccc(C=O)o1 + Cl (hydrogen chloride) | reverse of the addition of hydrogen chloride to the C=C bond | 11.3 |
| C=Cc1ccc(C(=O)O)o1 + O (water) → C=Cc1ccc(C=O)o1 + OO (hydrogen peroxide) | reverse of the oxidation of the C(=O)-H group with hydrogen peroxide | 85.9 |
| O=Cc1ccc(C2CC=CCC2)o1 → C=Cc1ccc(C=O)o1 + C=CC=C (1,3-butadiene) | reverse of the Diels-Alder reaction with 1,3-butadiene | 37.1 |
| O=Cc1ccc(CCO)o1 → C=Cc1ccc(C=O)o1 + O (water) | reverse of the addition of water to the C=C bond | 6.4 |
| C=Cc1ccc(C(O)OC)o1 → C=Cc1ccc(C=O)o1 + CO (methanol) | reverse of the addition of methanol to the carbonyl group | 7.3 |
| CC(Br)c1ccc(S)o1 → C=Cc1ccc(S)o1 + Br (hydrogen bromide) | reverse of the addition of hydrogen bromide to the C=C bond | 14.7 |
| C=C (ethylene) + Cc1ccc(S)o1 → C=Cc1ccc(S)o1 + C (methane) | reverse of the exchange of groups with methane | -7.4 |
| C=Cc1oc(S)cc1[N+](=O)[O-] + O (water) → C=Cc1ccc(S)o1 + O[N+](=O)[O-] (nitric acid) | reverse of the nitration of the aromatic ring with nitric acid | 27.0 |
| C=Cc1cc(Cl)c(S)o1 + Cl (hydrogen chloride) → C=Cc1ccc(S)o1 + ClCl (chlorine) | reverse of the chlorination of the aromatic ring | 25.6 |
| C=Cc1oc(S)cc1Cl + Cl (hydrogen chloride) → C=Cc1ccc(S)o1 + ClCl (chlorine) | reverse of the chlorination of the aromatic ring | 26.6 |
| Sc1ccc(C(Br)CBr)o1 → C=Cc1ccc(S)o1 + BrBr (bromine) | reverse of the addition of bromine to the C=C bond | 24.6 |
| CCc1ccc(S)o1 → C=Cc1ccc(S)o1 + [H][H] (hydrogen) | reverse of the hydrogenation of the C=C bond | 27.5 |
| CC(O)c1ccc(S)o1 → C=Cc1ccc(S)o1 + O (water) | reverse of the addition of water to the C=C bond | 7.5 |
| C=Cc1ccc(SCCl)o1 + Cl (hydrogen chloride) → C=Cc1ccc(SC)o1 + ClCl (chlorine) | reverse of the chlorination of a saturated carbon | 26.7 |
| CSc1ccc(C2CC=CCC2)o1 → C=Cc1ccc(SC)o1 + C=CC=C (1,3-butadiene) | reverse of the Diels-Alder reaction with 1,3-butadiene | 36.8 |
| C=Cc1ccc(S(C)=O)o1 + O (water) → C=Cc1ccc(SC)o1 + OO (hydrogen peroxide) | reverse of the oxidation of the sulfur atom with hydrogen peroxide | 47.2 |
| CSc1ccc(CCBr)o1 → C=Cc1ccc(SC)o1 + Br (hydrogen bromide) | reverse of the addition of hydrogen bromide to the C=C bond | 12.6 |
| C=C (ethylene) + CSc1ccc(C)o1 → C=Cc1ccc(SC)o1 + C (methane) | reverse of the exchange of groups with methane | -8.8 |
| CSc1ccc(C(C)Cl)o1 → C=Cc1ccc(SC)o1 + Cl (hydrogen chloride) | reverse of the addition of hydrogen chloride to the C=C bond | 12.4 |
| CSc1ccc(C(C)Br)o1 → C=Cc1ccc(SC)o1 + Br (hydrogen bromide) | reverse of the addition of hydrogen bromide to the C=C bond | 14.9 |
| CCc1ccc(SC)o1 → C=Cc1ccc(SC)o1 + [H][H] (hydrogen) | reverse of the hydrogenation of the C=C bond | 27.4 |